Computed conformers (gas phase, atoms numbered as in the SMILES, hydrogens last, ±0.1 kcal/mol):

C(=C/C1CCCCC1)/c1cccc2c1CC2

conformer: shape | ΔE (kcal/mol)
1: C1-C2-C3-C4 -118°; C2-C1-C9-C10 -137°; C2 on C3 axial | 0.00
2: C1-C2-C3-C4 -133°; C2-C1-C9-C10 -36°; C2 on C3 axial | 0.18
3: C1-C2-C3-C4 167°; C2-C1-C9-C10 123°; C2 on C3 axial | 1.32

CN(C)[C@H](C=O)C(C)(C)Nc1nnn[nH]1

1: C1-N2-C4-C5 34°; N2-C4-C5-O6 -123°; N2-C4-C7-C8 -175°; C4-C7-N10-C11 -71°; C7-N10-C11-N12 97° | 0.00
2: C1-N2-C4-C5 -55°; N2-C4-C5-O6 137°; N2-C4-C7-C8 89°; C4-C7-N10-C11 -62°; C7-N10-C11-N12 -117°; hydrogen bond N15-H···N2 2.02 Å | 0.23
3: C1-N2-C4-C5 -91°; N2-C4-C5-O6 -123°; N2-C4-C7-C8 -57°; C4-C7-N10-C11 116°; C7-N10-C11-N12 127°; hydrogen bond N15-H···O6 1.95 Å | 0.27
4: C1-N2-C4-C5 -97°; N2-C4-C5-O6 -135°; N2-C4-C7-C8 58°; C4-C7-N10-C11 176°; C7-N10-C11-N12 -15°; hydrogen bond N10-H···O6 1.97 Å | 0.95
5: C1-N2-C4-C5 -79°; N2-C4-C5-O6 -111°; N2-C4-C7-C8 -164°; C4-C7-N10-C11 179°; C7-N10-C11-N12 14°; hydrogen bond N10-H···O6 1.96 Å | 1.13

CC(=O)Nc1ccc2cc(OC(C)=O)oc2c1

1: C1-C2-N4-C5 -177°; C2-N4-C5-C6 177°; C9-C10-O11-C12 0°; C10-O11-C12-C13 180° | 0.00
2: C1-C2-N4-C5 179°; C2-N4-C5-C6 -176°; C9-C10-O11-C12 -105°; C10-O11-C12-C13 -178° | 0.83
3: C1-C2-N4-C5 176°; C2-N4-C5-C6 4°; C9-C10-O11-C12 1°; C10-O11-C12-C13 180° | 0.94
4: C1-C2-N4-C5 -177°; C2-N4-C5-C6 -8°; C9-C10-O11-C12 -106°; C10-O11-C12-C13 -177° | 1.48
5: C1-C2-N4-C5 -178°; C2-N4-C5-C6 -1°; C9-C10-O11-C12 -105°; C10-O11-C12-C13 -177° | 1.54

O=C(/C=C/OC(F)(F)F)OC[N+](=O)[O-]

1: O1-C2-C3-C4 1°; C3-C4-O5-C6 180°; C4-O5-C6-F7 61°; O1-C2-O10-C11 -4°; C2-O10-C11-N12 -79° | 0.00
2: O1-C2-C3-C4 176°; C3-C4-O5-C6 -179°; C4-O5-C6-F7 -61°; O1-C2-O10-C11 -6°; C2-O10-C11-N12 -80° | 0.43
3: O1-C2-C3-C4 -1°; C3-C4-O5-C6 -1°; C4-O5-C6-F7 -179°; O1-C2-O10-C11 4°; C2-O10-C11-N12 79° | 0.97

18
O=C(/C=C/OC(F)(F)F)OC[N+](=O)[O-] conformer 1, 0.00 kcal/mol
O -1.150 0.194 1.020
C -0.495 -0.546 0.338
C 0.313 -0.189 -0.829
C 0.355 1.091 -1.189
O 1.097 1.471 -2.271
C 1.076 2.799 -2.562
F 1.555 3.528 -1.560
F 1.822 2.982 -3.626
F -0.158 3.226 -2.813
O -0.424 -1.894 0.564
C -1.098 -2.326 1.695
N -0.287 -2.064 2.944
O -0.798 -2.480 3.969
O 0.774 -1.484 2.842
H 0.854 -0.957 -1.358
H -0.180 1.865 -0.656
H -2.041 -1.814 1.854
H -1.214 -3.401 1.637

18
O=C(/C=C/OC(F)(F)F)OC[N+](=O)[O-] conformer 2, 0.43 kcal/mol
O 0.554 -2.554 -0.028
C 0.196 -1.414 -0.133
C -1.081 -0.887 0.345
C -1.377 0.408 0.271
O -2.583 0.847 0.743
C -2.814 2.180 0.615
F -1.914 2.901 1.274
F -4.007 2.425 1.104
F -2.776 2.564 -0.659
O 0.962 -0.454 -0.749
C 2.226 -0.879 -1.119
N 3.167 -0.872 0.066
O 4.316 -1.173 -0.204
O 2.728 -0.578 1.158
H -1.763 -1.601 0.779
H -0.712 1.153 -0.141
H 2.244 -1.897 -1.493
H 2.636 -0.169 -1.827

18
O=C(/C=C/OC(F)(F)F)OC[N+](=O)[O-] conformer 3, 0.97 kcal/mol
O -0.546 0.907 1.586
C 0.084 0.295 0.767
C -0.046 0.367 -0.692
C -0.981 1.187 -1.173
O -1.295 1.434 -2.477
C -0.597 0.812 -3.466
F -1.092 1.233 -4.609
F -0.716 -0.508 -3.406
F 0.697 1.108 -3.423
O 1.075 -0.587 1.103
C 1.239 -0.778 2.465
N 0.197 -1.730 3.010
O 0.323 -1.983 4.195
O -0.654 -2.158 2.260
H 0.607 -0.240 -1.295
H -1.614 1.766 -0.520
H 2.195 -1.258 2.633
H 1.123 0.133 3.043